**Tautomeric equilibria, calculated (isolated molecules, 298.15 K, ±1.5 kJ/mol)**

| tautomer A | tautomer B | ΔH (A to B) (kJ/mol) | ΔG (A to B) (kJ/mol) |
| --- | --- | --- | --- |
| CC(S)C=[N+]([O-])O | CC(S)C[N+](=O)[O-] | -45.7 | -46.3 |
| N=CCC=CCF | NC=CC=CCF | -18.1 | -16.6 |
| C=C(O)OCNCF | CC(=O)OCNCF | -115.0 | -116.6 |
| C=CCOC(O)=CC | C=CCOC(=O)CC | -107.4 | -105.9 |
| C#CC1CC(O)=N1 | C#CC1CC(=O)N1 | -63.3 | -65.0 |
| C#CC1C=C(O)N1 | C#CC1CC(=O)N1 | -130.2 | -131.4 |
| N=CC(S)C(O)O | NCC(S)C(=O)O | -81.2 | -79.6 |
| NC=C(S)C(O)O | NCC(S)C(=O)O | -73.9 | -71.8 |
| NCC(=S)C(O)O | NCC(S)C(=O)O | -106.3 | -105.8 |
| NCC(S)=C(O)O | NCC(S)C(=O)O | -68.7 | -69.9 |
| CC(O)=COCBr | CC(=O)COCBr | -33.3 | -35.2 |
| C=C(O)COCBr | CC(=O)COCBr | -43.4 | -46.9 |
| NCCC#CC=C(N)O | NCCC#CCC(N)=O | -66.3 | -68.6 |
| N=C(O)CC#CCCN | NCCC#CCC(N)=O | -56.6 | -54.9 |
| N#CCC(O)=NCCl | N#CCC(=O)NCCl | -62.4 | -63.5 |
| N#CC=C(O)NCCl | N#CCC(=O)NCCl | -57.7 | -59.6 |
| COC(O)=CSCC=O | COC(=O)CSCC=O | -80.0 | -84.1 |
| COC(=O)CSC=CO | COC(=O)CSCC=O | -22.1 | -22.4 |
| COC(O)=CSC=CO | COC(=O)CSCC=O | -112.3 | -112.1 |
| O=S(=O)(O)CC=C(O)O | O=C(O)CCS(=O)(=O)O | -92.2 | -91.0 |
| C=C(O)C=C(O)C1CO1 | CC(=O)CC(=O)C1CO1 | -64.5 | -66.7 |
| C=C(O)CC(O)=C1CO1 | CC(=O)CC(=O)C1CO1 | -136.8 | -137.0 |
| C=C(O)CC(=O)C1CO1 | CC(=O)CC(=O)C1CO1 | -45.3 | -48.0 |
| CC(=O)C=C(O)C1CO1 | CC(=O)CC(=O)C1CO1 | 10.6 | 9.9 |